**Tautomers (calculated, isolated molecules, 298.15 K, ±0.018 to 0.04 eV)**

| tautomer A | tautomer B | ΔH (A to B) (eV) | ΔG (A to B) (eV) |
| --- | --- | --- | --- |
| COC(O)=C1C=C(O)N(Cl)C1 | COC(=O)C1CC(=O)N(Cl)C1 | -1.946 | -1.913 |
| COC(O)=C1CC(=O)N(Cl)C1 | COC(=O)C1CC(=O)N(Cl)C1 | -1.173 | -1.120 |
| COC(=O)C1C=C(O)N(Cl)C1 | COC(=O)C1CC(=O)N(Cl)C1 | -0.909 | -0.913 |
| CN(C)C1=c2ccc(=C(O)O)cc2N=C1 | CN(C)c1c[nH]c2cc(C(=O)O)ccc12 | -1.803 | -1.786 |
| CN(C)C1=C2C=CC(C(=O)O)C=C2N=C1 | CN(C)c1c[nH]c2cc(C(=O)O)ccc12 | -1.463 | -1.447 |
| O=C(O)C=CC=CCc1ccc(F)cc1 | O=C(O)CC=CC=Cc1ccc(F)cc1 | -0.039 | -0.055 |
| OC(O)=CC=CC=Cc1ccc(F)cc1 | O=C(O)CC=CC=Cc1ccc(F)cc1 | -0.846 | -0.835 |
| C=C(O)OCNCOC | COCNCOC(C)=O | -1.110 | -1.143 |
| OC(O)=C1CCN(Cc2ccccc2)CC1 | O=C(O)C1CCN(Cc2ccccc2)CC1 | -1.119 | -1.093 |
| CC(=O)C[Si](C)(C#Cc1ncco1)CC(C)=C1N=CNC=N1 | CC(=O)C[Si](C)(C#Cc1ncco1)CC(C)c1ncncn1 | -0.709 | -0.686 |
| CC(O)=C[Si](C)(C#Cc1ncco1)CC(C)c1ncncn1 | CC(=O)C[Si](C)(C#Cc1ncco1)CC(C)c1ncncn1 | -0.474 | -0.489 |
| C=C(O)C[Si](C)(C#Cc1ncco1)CC(C)=C1N=CN=CN1 | CC(=O)C[Si](C)(C#Cc1ncco1)CC(C)c1ncncn1 | -1.249 | -1.261 |
| C=C(O)C[Si](C)(C#Cc1ncco1)CC(C)c1ncncn1 | CC(=O)C[Si](C)(C#Cc1ncco1)CC(C)c1ncncn1 | -0.563 | -0.583 |
| CSC=C(O)NCOC(C)=O | CSCC(=O)NCOC(C)=O | -0.723 | -0.743 |
| C=C(O)OCNC(=O)CSC | CSCC(=O)NCOC(C)=O | -1.155 | -1.210 |
| C=C(O)OCNC(O)=CSC | CSCC(=O)NCOC(C)=O | -1.970 | -2.021 |
| CSCC(O)=NCOC(C)=O | CSCC(=O)NCOC(C)=O | -0.609 | -0.629 |
| COC(O)=CS(N)(=O)=O | COC(=O)CS(N)(=O)=O | -0.750 | -0.770 |
| C=C(O)Oc1cc(F)[nH]n1 | CC(=O)Oc1cc(F)[nH]n1 | -1.006 | -1.041 |
| CC(=O)Oc1cc(F)n[nH]1 | CC(=O)Oc1cc(F)[nH]n1 | 0.127 | 0.119 |
| C=C(O)Oc1cc(F)n[nH]1 | CC(=O)Oc1cc(F)[nH]n1 | -1.072 | -1.080 |
| C=C(O)Oc1ccc(Cl)[nH]1 | CC(=O)Oc1ccc(Cl)[nH]1 | -1.191 | -1.215 |
| COCC=CC(=CO)[N+](=O)[O-] | COCC=CC(C=O)[N+](=O)[O-] | 0.158 | 0.089 |
| COCC=CC(C=O)=[N+]([O-])O | COCC=CC(C=O)[N+](=O)[O-] | -0.082 | -0.118 |
| CS(=O)C=C(O)N=[N+]=[N-] | CS(=O)CC(=O)N=[N+]=[N-] | -0.404 | -0.426 |